Calculated bond dissociation enthalpies (isolated molecules, 298.15 K, ±0.5 kcal/mol)

CS(=O)C1=CC1C(F)F:

bond	radicals formed	bond dissociation enthalpy (kcal/mol)
C-S	[CH3] + O=[S]C1=CC1C(F)F	51.3
C-S	C[S]=O + FC(F)C1[C]=C1	62.6
C-C	CS(=O)C1=C[CH]1 + F[CH]F	89.9
C-H	CS(=O)C1=CC1[C](F)F + [H]	101.0
C-H	CS(=O)C1=C[C]1C(F)F + [H]	101.7
C-H	[CH2]S(=O)C1=CC1C(F)F + [H]	102.5
C-H	CS(=O)C1=[C]C1C(F)F + [H]	112.4
C-F	CS(=O)C1=CC1[CH]F + [F]	118.6

CS(=O)C1C=C1C(F)(F)F:

bond	radicals formed	bond dissociation enthalpy (kcal/mol)
C-S	[CH3] + O=[S]C1C=C1C(F)(F)F	54.7
C-S	C[S]=O + FC(F)(F)C1=C[CH]1	56.3
C-H	CS(=O)[C]1C=C1C(F)(F)F + [H]	99.6
C-H	[CH2]S(=O)C1C=C1C(F)(F)F + [H]	102.0
C-C	CS(=O)C1[C]=C1 + F[C](F)F	105.3
C-F	CS(=O)C1C=C1[C](F)F + [F]	113.3
C-H	CS(=O)C1[C]=C1C(F)(F)F + [H]	113.5

CSC1=CC1:

bond	radicals formed	bond dissociation enthalpy (kcal/mol)
C-S	[CH3] + [S]C1=CC1	67.8
C-S	C[S] + [C]1=CC1	87.2
C-H	[CH2]SC1=CC1 + [H]	95.3
C-H	CSC1=C[CH]1 + [H]	98.4
C-H	CSC1=[C]C1 + [H]	110.3

CSC1C=C1CCl:

bond	radicals formed	bond dissociation enthalpy (kcal/mol)
C-Cl	[CH2]C1=CC1SC + [Cl]	67.7
C-S	[CH3] + [S]C1C=C1CCl	70.4
C-S	C[S] + ClCC1=C[CH]1	74.1
C-H	CSC1C=C1[CH]Cl + [H]	83.4
C-H	[CH2]SC1C=C1CCl + [H]	93.4
C-H	CS[C]1C=C1CCl + [H]	95.2
C-C	CSC1[C]=C1 + [CH2]Cl	96.0
C-H	CSC1[C]=C1CCl + [H]	106.1

CSC1C=C1NC(C)=O:

bond	radicals formed	bond dissociation enthalpy (kcal/mol)
C-S	[CH3] + CC(=O)NC1=CC1[S]	71.1
C-S	C[S] + CC(=O)NC1=C[CH]1	71.4
C-N	CSC1C=C1[NH] + C[C]=O	81.3
C-C	CSC1C=C1N[C]=O + [CH3]	90.7
C-H	CS[C]1C=C1NC(C)=O + [H]	92.3
C-H	[CH2]SC1C=C1NC(C)=O + [H]	93.2
N-H	CSC1C=C1[N]C(C)=O + [H]	93.6
C-H	[CH2]C(=O)NC1=CC1SC + [H]	97.4
C-N	CSC1[C]=C1 + CC([NH])=O	106.3
C-H	CSC1[C]=C1NC(C)=O + [H]	108.8

CSC1C=C1[SiH3]:

bond	radicals formed	bond dissociation enthalpy (kcal/mol)
C-S	[CH3] + [SiH3]C1=CC1[S]	69.9
C-S	C[S] + [SiH3]C1=C[CH]1	74.5
Si-H	CSC1C=C1[SiH2] + [H]	89.8
C-H	[CH2]SC1C=C1[SiH3] + [H]	93.6
C-H	CS[C]1C=C1[SiH3] + [H]	95.0
C-Si	CSC1[C]=C1 + [SiH3]	98.5
C-H	CSC1[C]=C1[SiH3] + [H]	104.8